## Calculated tautomers (gas phase, 298.15 K, ±1 to 3 kJ/mol)

| tautomer A | tautomer B | ΔH (A to B) (kJ/mol) | ΔG (A to B) (kJ/mol) |
| --- | --- | --- | --- |
| CCOC(=O)C[N+](=O)[O-] | CCOC(O)=C[N+](=O)[O-] | 41 | 46 |
| CCOC(=O)C[N+](=O)[O-] | CCOC(=O)C=[N+]([O-])O | 46 | 47 |
| CCOC(=O)C[N+](=O)[O-] | CCOC(O)=C=[N+]([O-])O | 243 | 243 |
| O=CCC[SiH3] | OC=CC[SiH3] | 33 | 34 |
| CC(=O)CC(=O)O | CC(=O)C=C(O)O | 29 | 32 |
| CC(=O)CC(=O)O | CC(O)=CC(=O)O | -13 | -8 |
| CC(=O)CC(=O)O | C=C(O)CC(=O)O | 41 | 45 |
| CC(=O)CC(=O)O | C=C(O)C=C(O)O | 115 | 118 |
| C#CCCC(OC(C)=O)c1ccncc1 | C#CCCC(OC(=C)O)c1ccncc1 | 108 | 111 |
| CS(=O)(=O)c1ccc2nc(C#N)[nH]c2c1 | CS(=O)(=O)c1ccc2[nH]c(C#N)nc2c1 | 1 | 1 |
| O=C(NCC(F)(F)F)OCC(F)(F)F | OC(=NCC(F)(F)F)OCC(F)(F)F | 79 | 79 |
| CSN1CCOC([N+](=O)[O-])C1 | CSN1CCOC(=[N+]([O-])O)C1 | 66 | 64 |
| C=CC(N)C(=O)OCCC | C=CC(=N)C(O)OCCC | 69 | 71 |
| C=CC(N)C(=O)OCCC | C=CC(N)=C(O)OCCC | 67 | 70 |
| CC(C)COC(=O)C(O)Cc1ccccc1 | CC(C)COC(O)C(O)=Cc1ccccc1 | 98 | 95 |
| CC(C)COC(=O)C(O)Cc1ccccc1 | CC(C)COC(O)C(=O)Cc1ccccc1 | 68 | 65 |
| CC(C)COC(=O)C(O)Cc1ccccc1 | CC(C)COC(O)=C(O)Cc1ccccc1 | 116 | 114 |
| O=[N+]([O-])c1ccnc(Cc2ccccc2)c1 | O=[N+]([O-])C1=CC(=Cc2ccccc2)NC=C1 | 64 | 63 |
| Nc1ncccn1 | N=c1nccc[nH]1 | 72 | 72 |
| NNc1cccs1 | NN=C1CC=CS1 | 5 | 3 |